Computed conformers (gas phase, atoms numbered as in the SMILES, hydrogens last, machine-learned potential, ±0.1 kcal/mol)

O=C(O[C@H]1CCc2nonc2NC1)[C@@H]1CCCNC1:

conformer: shape | relative energy (kcal/mol)
1: O1-C2-O3-C4 2°; C2-O3-C4-C5 157°; O1-C2-C14-C15 23°; C2 on C14 equatorial | 0.00
2: O1-C2-O3-C4 -1°; C2-O3-C4-C5 158°; O1-C2-C14-C15 -131°; C2 on C14 equatorial | 0.50
3: O1-C2-O3-C4 -1°; C2-O3-C4-C5 157°; O1-C2-C14-C15 -153°; C2 on C14 equatorial | 0.62
4: O1-C2-O3-C4 1°; C2-O3-C4-C5 158°; O1-C2-C14-C15 -57°; C2 on C14 equatorial | 1.25
5: O1-C2-O3-C4 -1°; C2-O3-C4-C5 159°; O1-C2-C14-C15 72° | 4.75

O=C(O[C@H]1CN[C@H]2CCCC[C@H]21)c1cccc2nncnc12:

1: O1-C2-O3-C4 -3°; C2-O3-C4-C5 171°; O1-C2-C13-C14 -30°; N6 on C7 axial; C4 on C12 equatorial | 0.00
2: O1-C2-O3-C4 4°; C2-O3-C4-C5 167°; O1-C2-C13-C14 33°; N6 on C7 axial; C4 on C12 equatorial | 0.41
3: O1-C2-O3-C4 3°; C2-O3-C4-C5 151°; O1-C2-C13-C14 -29°; N6 on C7 equatorial; C4 on C12 axial | 0.56
4: O1-C2-O3-C4 -1°; C2-O3-C4-C5 169°; O1-C2-C13-C14 135°; N6 on C7 axial; C4 on C12 equatorial | 1.13

O=C(O[C@H]1CN[C@H]2CCCC[C@@H]21)c1cccc2nncnc12:

1: O1-C2-O3-C4 5°; C2-O3-C4-C5 73°; O1-C2-C13-C14 44°; N6 on C7 equatorial; C4 on C12 equatorial | 0.00
2: O1-C2-O3-C4 -7°; C2-O3-C4-C5 77°; O1-C2-C13-C14 -39°; N6 on C7 equatorial; C4 on C12 equatorial | 0.02
3: O1-C2-O3-C4 -7°; C2-O3-C4-C5 154°; O1-C2-C13-C14 -52°; N6 on C7 equatorial; C4 on C12 equatorial | 0.55
4: O1-C2-O3-C4 4°; C2-O3-C4-C5 159°; O1-C2-C13-C14 36°; N6 on C7 equatorial; C4 on C12 equatorial | 0.57
5: O1-C2-O3-C4 0°; C2-O3-C4-C5 75°; O1-C2-C13-C14 -131°; N6 on C7 equatorial; C4 on C12 equatorial | 1.17

O=C(O[C@H]1CN[C@@H]2CCCC[C@H]21)c1cccc2nncnc12:

1: O1-C2-O3-C4 -7°; C2-O3-C4-C5 159°; O1-C2-C13-C14 -35°; N6 on C7 equatorial; C4 on C12 equatorial | 0.00
2: O1-C2-O3-C4 6°; C2-O3-C4-C5 75°; O1-C2-C13-C14 36°; N6 on C7 equatorial; C4 on C12 equatorial | 0.41
3: O1-C2-O3-C4 2°; C2-O3-C4-C5 80°; O1-C2-C13-C14 -129°; N6 on C7 equatorial; C4 on C12 equatorial | 1.67
4: O1-C2-O3-C4 -2°; C2-O3-C4-C5 156°; O1-C2-C13-C14 135°; N6 on C7 equatorial; C4 on C12 equatorial | 1.69
5: O1-C2-O3-C4 2°; C2-O3-C4-C5 75°; O1-C2-C13-C14 103°; N6 on C7 equatorial; C4 on C12 equatorial | 1.97